Geometry and vibrations of c1ccc(CCC[C@H]2CCCC[C@H]3CCSC[C@H]3N2)cc1, C19H29NS, computed (gas phase, Å, at the energy minimum)

Frequencies (harmonic, cm-1): 25, 29, 33, 69, 79, 99, 104, 134, 154, 201, 208, 239, 262, 270, 280, 290, 301, 327, 346, 364, 383, 410, 441, 450, 479, 501, 521, 539, 548, 610, 628, 639, 683, 697, 712, 736, 747, 761, 763, 796, 817, 821, 838, 860, 866, 886, 912, 921, 938, 956, 968, 988, 999, 1004, 1018, 1020, 1023, 1039, 1045, 1049, 1063, 1080, 1082, 1095, 1115, 1120, 1128, 1144, 1160, 1168, 1172, 1198, 1199, 1205, 1223, 1230, 1236, 1254, 1264, 1277, 1281, 1300, 1306, 1314, 1314, 1321, 1338, 1340, 1344, 1362, 1364, 1372, 1384, 1387, 1390, 1396, 1400, 1402, 1413, 1418, 1460, 1470, 1473, 1478, 1484, 1486, 1487, 1490, 1495, 1498, 1520, 1527, 1534, 1632, 1654, 2902, 2988, 3014, 3020, 3022, 3025, 3027, 3027, 3030, 3035, 3036, 3037, 3049, 3059, 3061, 3066, 3074, 3075, 3077, 3082, 3085, 3090, 3106, 3153, 3167, 3183, 3193, 3205, 3540
Zero-point energy: 1181 kJ/mol
Entropy at 298.15 K (vibrations below 60 cm^-1 counted as 60): 597.8 J/(mol K)
Rotational constants (GHz): 0.460, 0.167, 0.130

50
C19H29NS
C 1.8474 -2.2162 1.1111
S -1.9478 1.9338 0.9989
H -0.5304 1.3801 4.3998
H 0.5729 -0.7191 4.6921
H 0.3100 1.6198 2.8704
H -0.3796 1.7782 -6.7859
C 0.3281 -0.1833 -2.6061
H 2.9306 -0.2175 -0.2826
H 0.2821 0.6057 0.2434
H 2.4097 -2.9118 0.4828
C 1.1178 -1.2676 0.1537
H -1.6855 3.6445 -5.8178
C -1.7918 2.0303 2.7984
H 2.5572 -1.5217 -1.3983
H 2.5850 -1.6399 1.6760
H -0.4433 -0.5026 -1.9019
C 0.7022 -2.4518 3.4616
C -0.6070 1.2316 3.3191
C 0.9674 -3.0407 2.0614
H 1.4295 -0.4428 3.1921
C 2.1190 -0.6881 -0.8438
H 0.3884 -1.8812 -0.4042
H 0.0297 -3.2785 1.5562
C -2.0164 0.1339 0.9083
H 1.4519 -4.0058 2.2201
N 0.4467 -0.1826 0.8540
C -0.0349 0.8312 -4.8915
C -0.9836 1.9272 -2.9808
C -0.7963 -0.5446 1.5285
H -2.7270 1.6805 3.2414
H -2.0707 3.7316 -3.3711
H -0.9671 -1.6146 1.3981
C 0.5558 -0.9377 3.6207
H -1.1553 1.9750 -1.9112
H -1.6848 3.0881 3.0342
H 2.3227 0.6073 -2.5450
H -2.0942 -0.1208 -0.1497
H -1.5801 -0.6775 3.5164
C -1.4987 2.9219 -3.8025
C -0.2458 0.8682 -3.5148
C -1.2828 2.8734 -5.1766
H 1.5424 -2.7421 4.0970
H 0.6080 -1.0647 -3.1876
H -0.1746 -2.9487 3.8866
H 0.5319 0.0140 -5.3200
C -0.6832 -0.2693 3.0321
H 1.2759 1.2524 -1.3172
C -0.5493 1.8252 -5.7191
H -2.9269 -0.2085 1.4051
C 1.5448 0.3261 -1.8317